**Computed bond lengths and angles of CO[C@H]1C[C@@H]2CSCN(CO)[C@@]21SCn1cccn1 (gas phase, atoms numbered as in the SMILES, hydrogens last)**

| bond | length (Å) |
| --- | --- |
| C1-O2 | 1.414 |
| O2-C3 | 1.398 |
| C3-C4 | 1.544 |
| C4-C5 | 1.548 |
| C5-C6 | 1.515 |
| C6-S7 | 1.808 |
| S7-C8 | 1.831 |
| C8-N9 | 1.450 |
| N9-C10 | 1.451 |
| C10-O11 | 1.405 |
| N9-C12 | 1.440 |
| C12-S13 | 1.841 |
| S13-C14 | 1.801 |
| C14-N15 | 1.446 |
| N15:C16 | 1.352 |
| C16:C17 | 1.377 |
| C17:C18 | 1.407 |
| C18:N19 | 1.331 |
| C12-C3 | 1.550 |
| N19:N15 | 1.347 |
| C12-C5 | 1.560 |

| angle | value (degrees) |
| --- | --- |
| C1-O2-C3 | 111.2 |
| O2-C3-C4 | 118.5 |
| O2-C3-C12 | 115.9 |
| C4-C3-C12 | 89.9 |
| C3-C4-C5 | 89.4 |
| C4-C5-C6 | 114.0 |
| C4-C5-C12 | 89.4 |
| C6-C5-C12 | 111.4 |
| C5-C6-S7 | 111.9 |
| C6-S7-C8 | 98.4 |
| S7-C8-N9 | 111.2 |
| C8-N9-C10 | 113.6 |
| C8-N9-C12 | 113.8 |
| C10-N9-C12 | 115.2 |